# Calculated isomers (gas phase, 298.15 K)

## C15H22N4OS2 (±0.3 kcal/mol)

| isomer | enthalpy above the lowest of these (kcal/mol) |
| --- | --- |
| CC(=O)c1ncnc(S[C@@H]2CCS[C@@H]3CCCCN[C@@H]3C2)n1 | 2.9 |
| CC(=O)c1ncnc(S[C@@H]2CCS[C@H]3CCCCN[C@@H]3C2)n1 | 2.2 |
| CC(=O)c1ncnc(S[C@@H]2CCS[C@H]3CCCCN[C@H]3C2)n1 | 1.6 |
| CC(=O)c1ncnc(S[C@@H]2CCS[C@@H]3CCCCN[C@H]3C2)n1 | 0.0 |

## C4H10BNO3 (±0.19 kcal/mol)

| isomer | enthalpy above the lowest of these (kcal/mol) |
| --- | --- |
| COC[N@@]1C[C@@H]1B(O)O | 0.1 |
| COC[N@@]1C[C@H]1B(O)O | 0.0 |

## C14H16O2 (±0.3 kcal/mol)

| isomer | enthalpy above the lowest of these (kcal/mol) |
| --- | --- |
| CC(=O)O/C(=C/c1ccc(C)cc1)C1CC1 | 0.5 |
| CC(=O)O/C(=C\c1ccc(C)cc1)C1CC1 | 0.0 |

## C17H21FO2S3 (±0.3 kcal/mol)

| isomer | enthalpy above the lowest of these (kcal/mol) |
| --- | --- |
| O=S(=O)(c1ccccc1F)[C@@H]1CS[C@@H](/C=C\[C@@H]2CCCCS2)C1 | 1.3 |
| O=S(=O)(c1ccccc1F)[C@@H]1CS[C@@H](/C=C/[C@H]2CCCCS2)C1 | 0.6 |
| O=S(=O)(c1ccccc1F)[C@@H]1CS[C@@H](/C=C\[C@H]2CCCCS2)C1 | 0.4 |
| O=S(=O)(c1ccccc1F)[C@@H]1CS[C@H](/C=C/[C@H]2CCCCS2)C1 | 0.0 |

## C19H32N2Si (±0.3 kcal/mol)

| isomer | enthalpy above the lowest of these (kcal/mol) |
| --- | --- |
| C[Si](C)(C)c1ccccc1CC[C@@H]1CCN[C@@H]2CCC[C@H]2N1 | 3.6 |
| C[Si](C)(C)c1ccccc1CC[C@@H]1CCN[C@H]2CCC[C@H]2N1 | 2.9 |
| C[Si](C)(C)c1ccccc1CC[C@@H]1CCN[C@H]2CCC[C@@H]2N1 | 2.6 |
| C[Si](C)(C)c1ccccc1CC[C@@H]1CCN[C@@H]2CCC[C@@H]2N1 | 0.0 |

## C7H10O2SSi (±0.5 kcal/mol)

| isomer | enthalpy above the lowest of these (kcal/mol) |
| --- | --- |
| [SiH3]COC(=S)Cc1ccco1 | 79.6 |
| [SiH3]CC(=S)OCc1ccco1 | 73.3 |
| O=C(C[SiH3])SCc1ccco1 | 58.9 |
| CS(=O)(=O)c1ccc([SiH3])cc1 | 57.0 |
| CS(=O)(=O)c1cccc([SiH3])c1 | 56.8 |
| c1csc([SiH2]OC[C@@H]2CO2)c1 | 54.7 |
| O=C(O)[C@@H]([SiH3])Cc1cccs1 | 38.4 |
| CC(=O)CO[SiH2]c1cccs1 | 25.8 |
| CC(=O)O[SiH2]Cc1cccs1 | 7.1 |
| SCO[SiH2]Oc1ccccc1 | 0.0 |